Bonds broken and formed, calculated (gas phase, 298.15 K, bond dissociation enthalpies in kJ/mol, ±2 kJ/mol)

C#Cc1ccc(C(=O)OC)cc1 + hydrogen, [H][H] -> methane, C + C#Cc1ccc(C(=O)O)cc1
Broken: C-O in C#Cc1ccc(C(=O)OC)cc1 367.8, H-H in hydrogen, [H][H] 435.4
Formed: C-H in methane, C 438.0, O-H in C#Cc1ccc(C(=O)O)cc1 459.1
ΔH = 803.2 - 897.1 = -93.9 kJ/mol

C#Cc1ccc(C(N)=O)cc1 + chloromethane, CCl -> Cc1ccc(C(N)=O)cc1 + chloroacetylene, C#CCl
Broken: C-C in C#Cc1ccc(C(N)=O)cc1 584.6, C-Cl in chloromethane, CCl 349.7
Formed: C-C in Cc1ccc(C(N)=O)cc1 433.9, C-Cl in chloroacetylene, C#CCl 458.6
ΔH = 934.3 - 892.5 = 41.8 kJ/mol

C#Cc1ccc(CO)cc1 + chloromethane, CCl -> methane, C + C#Cc1ccc(CO)c(Cl)c1
Broken: H-C in C#Cc1ccc(CO)cc1 469.3, C-Cl in chloromethane, CCl 349.7
Formed: H-C in methane, C 438.0, C-Cl in C#Cc1ccc(CO)c(Cl)c1 406.0
ΔH = 819.0 - 844.0 = -25.0 kJ/mol

C#Cc1ccc(NC(C)=O)cc1 + hydrogen, [H][H] -> ethynylbenzene, C#Cc1ccccc1 + acetamide, CC(N)=O
Broken: C-N in C#Cc1ccc(NC(C)=O)cc1 460.6, H-H in hydrogen, [H][H] 435.4
Formed: C-H in ethynylbenzene, C#Cc1ccccc1 472.6, N-H in acetamide, CC(N)=O 466.9
ΔH = 896.0 - 939.5 = -43.5 kJ/mol

C#Cc1ccc(ON=O)cc1 + hydrogen peroxide, OO -> O=NO + C#Cc1ccc(OO)cc1
Broken: N-O in C#Cc1ccc(ON=O)cc1 75.0, O-O in hydrogen peroxide, OO 209.5
Formed: N-O in O=NO 207.5, O-O in C#Cc1ccc(OO)cc1 88.0
ΔH = 284.5 - 295.5 = -11.0 kJ/mol